Tautomeric equilibria (computed, isolated molecules, 298.15 K, ±0.014 to 0.03 eV)

tautomer A: tautomer B | ΔH (A to B) (eV) | ΔG (A to B) (eV)
O=CC(C=Cc1ccc(F)cc1)C1CCC1: OC=C(C=Cc1ccc(F)cc1)C1CCC1 | 0.160 | 0.185
CC(C)(C)c1cc[nH]c1NC(=O)Cc1csnn1: CC(C)(C)C1C=CN=C1NC(=O)Cc1csnn1 | 0.597 | 0.603
CC(C)(C)c1cc[nH]c1NC(=O)Cc1csnn1: CC(C)(C)c1cc[nH]c1N=C(O)Cc1csnn1 | 0.499 | 0.512
CC(C)(C)c1cc[nH]c1NC(=O)Cc1csnn1: CC(C)(C)C1C=CN=C1N=C(O)Cc1csnn1 | 0.711 | 0.720
CC(C)(C)c1cc[nH]c1NC(=O)Cc1csnn1: CC(C)(C)c1cc[nH]c1NC(O)=Cc1csnn1 | 0.637 | 0.649
COC1CCN(S(C)(=O)=O)C(=O)C1: COC1C=C(O)N(S(C)(=O)=O)CC1 | 0.650 | 0.667
CC(=O)C(O)CF: CC(O)C(O)=CF | 0.582 | 0.593
CC(=O)C(O)CF: C=C(O)C(O)CF | 0.506 | 0.536
CC(=O)C(O)CF: CC(O)=C(O)CF | 0.475 | 0.452
CC(=O)C(O)CF: CC(O)C(=O)CF | 0.128 | 0.135
CC(=O)N1CC1C: C=C(O)N1CC1C | 0.897 | 0.938
CC(=O)Oc1cc(O)oc1OC(C)=O: C=C(O)OC1=C(OC(=C)O)OC(=O)C1 | 1.698 | 1.766
CC(=O)Oc1cc(O)oc1OC(C)=O: CC(=O)OC1=C(OC(C)=O)OC(=O)C1 | -0.551 | -0.525
CC(=O)Oc1cc(O)oc1OC(C)=O: C=C(O)Oc1oc(O)cc1OC(C)=O | 1.009 | 1.045
CC(=O)Oc1cc(O)oc1OC(C)=O: C=C(O)Oc1cc(O)oc1OC(=C)O | 2.277 | 2.320
CC(C)c1ccc2ccc(S)nc2c1: CC(C)=c1ccc2c(c1)N=C(S)CC=2 | 1.417 | 1.354
CC(C)c1ccc2ccc(S)nc2c1: CC(C)c1ccc2ccc(=S)[nH]c2c1 | -0.102 | -0.088
CC(C)c1ccc2ccc(S)nc2c1: CC(C)c1ccc2c(c1)=NC(=S)CC=2 | 1.632 | 1.624
CC(C)c1ccc2ccc(S)nc2c1: CC(C)=c1ccc2c(c1)NC(=S)CC=2 | 1.115 | 1.060
CC(=O)c1nnsc1SCc1ccccc1: C=C(O)c1nnsc1SCc1ccccc1 | 0.431 | 0.467